**Tautomers (computed, gas phase, 298.15 K, machine-learned potential, ±0.7 kcal/mol)**

tautomer A                       tautomer B                      ΔH (A to B) (kcal/mol)  ΔG (A to B) (kcal/mol)
C=c1ccc(=CNC(=O)CS(C)(=O)=O)cc1  Cc1ccc(C=NC(=O)CS(C)(=O)=O)cc1  -11.4                   -12.4
Cc1ccc(C=NC(O)=CS(C)(=O)=O)cc1   Cc1ccc(C=NC(=O)CS(C)(=O)=O)cc1  -6.6                    -7.1
C=c1ccc(=CNC(O)=CS(C)(=O)=O)cc1  Cc1ccc(C=NC(=O)CS(C)(=O)=O)cc1  -26.2                   -27.4
C=c1ccc(=CN=C(O)CS(C)(=O)=O)cc1  Cc1ccc(C=NC(=O)CS(C)(=O)=O)cc1  -22.7                   -23.9
Cc1ccc(CC(=O)NC=CC(=O)O)cc1      Cc1ccc(CC(=O)N=CCC(=O)O)cc1     12.6                    13.2
Cc1ccc(C=C(O)N=CCC(=O)O)cc1      Cc1ccc(CC(=O)N=CCC(=O)O)cc1     -11.0                   -10.1
Cc1ccc(CC(O)=NC=CC(=O)O)cc1      Cc1ccc(CC(=O)N=CCC(=O)O)cc1     -3.0                    -2.3
N#CC=NC(O)=CCC#N                 N#CC=NC(=O)CCC#N                -10.0                   -10.6
N#CC=NC(O)=CCCO                  N#CC=NC(=O)CCCO                 -7.0                    -7.9